# Conformers (calculated, gas phase, atoms numbered as in the SMILES, hydrogens last, machine-learned potential, ±0.4 kJ/mol)

## O=N[C@@H](CO)c1ccc(F)cc1

| conformer | shape | energy above the lowest (kJ/mol) |
| --- | --- | --- |
| 1 | O1-N2-C3-C4 -7°; N2-C3-C4-O5 -65°; C3-C4-O5-H16 75°; N2-C3-C6-C7 -60°; hydrogen bond O5-H···O1 2.30 Å | 0.00 |
| 2 | O1-N2-C3-C4 119°; N2-C3-C4-O5 -66°; C3-C4-O5-H16 75°; N2-C3-C6-C7 -53° | 1.98 |
| 3 | O1-N2-C3-C4 109°; N2-C3-C4-O5 179°; C3-C4-O5-H16 -62°; N2-C3-C6-C7 129° | 3.06 |
| 4 | O1-N2-C3-C4 -5°; N2-C3-C4-O5 68°; C3-C4-O5-H16 -76°; N2-C3-C6-C7 126°; hydrogen bond O5-H···O1 2.26 Å | 4.72 |
| 5 | O1-N2-C3-C4 -23°; N2-C3-C4-O5 -68°; C3-C4-O5-H16 165°; N2-C3-C6-C7 119° | 6.62 |

## CNCc1ccc(NC(C)=O)c([C@@H](C)c2conn2)c1

| conformer | shape | energy above the lowest (kJ/mol) |
| --- | --- | --- |
| 1 | C1-N2-C3-C4 72°; N2-C3-C4-C5 -138°; C6-C7-N8-C9 -31°; C7-N8-C9-C10 178°; C7-C12-C13-C14 -59°; hydrogen bond N8-H···N19 1.98 Å | 0.00 |
| 2 | C1-N2-C3-C4 177°; N2-C3-C4-C5 50°; C6-C7-N8-C9 37°; C7-N8-C9-C10 -174°; C7-C12-C13-C14 152°; hydrogen bond N8-H···N19 2.08 Å | 0.46 |
| 3 | C1-N2-C3-C4 177°; N2-C3-C4-C5 50°; C6-C7-N8-C9 38°; C7-N8-C9-C10 -174°; C7-C12-C13-C14 151°; hydrogen bond N8-H···N19 2.11 Å | 0.49 |
| 4 | C1-N2-C3-C4 179°; N2-C3-C4-C5 46°; C6-C7-N8-C9 -31°; C7-N8-C9-C10 176°; C7-C12-C13-C14 -58°; hydrogen bond N8-H···N19 1.99 Å | 3.02 |
| 5 | C1-N2-C3-C4 72°; N2-C3-C4-C5 43°; C6-C7-N8-C9 4°; C7-N8-C9-C10 -175°; C7-C12-C13-C14 167° | 5.23 |

## N#CC[C@@H](F)CB(O)O

| conformer | shape | energy above the lowest (kJ/mol) |
| --- | --- | --- |
| 1 | C2-C3-C4-F5 -71°; C3-C4-C6-B7 65°; C4-C6-B7-O8 -170°; C6-B7-O8-H15 3°; C6-B7-O9-H16 179° | 0.00 |
| 2 | C2-C3-C4-F5 176°; C3-C4-C6-B7 -61°; C4-C6-B7-O8 145°; C6-B7-O8-H15 -3°; C6-B7-O9-H16 -2° | 10.19 |
| 3 | C2-C3-C4-F5 179°; C3-C4-C6-B7 75°; C4-C6-B7-O8 -138°; C6-B7-O8-H15 180°; C6-B7-O9-H16 -176° | 11.16 |
| 4 | C2-C3-C4-F5 176°; C3-C4-C6-B7 -179°; C4-C6-B7-O8 145°; C6-B7-O8-H15 177°; C6-B7-O9-H16 -179° | 13.45 |
| 5 | C2-C3-C4-F5 62°; C3-C4-C6-B7 71°; C4-C6-B7-O8 1°; C6-B7-O8-H15 178°; C6-B7-O9-H16 -179° | 15.13 |

## CC(C)(C)[C@@H]1C[C@@H](Cc2ccccc2)CCC1=O

| conformer | shape | energy above the lowest (kJ/mol) |
| --- | --- | --- |
| 1 | C1-C2-C5-C6 169°; C6-C7-C8-C9 -61°; C7-C8-C9-C10 110° | 0.00 |
| 2 | C1-C2-C5-C6 -54°; C6-C7-C8-C9 -58°; C7-C8-C9-C10 -75° | 4.15 |
| 3 | C1-C2-C5-C6 73°; C6-C7-C8-C9 -56°; C7-C8-C9-C10 112° | 4.33 |
| 4 | C1-C2-C5-C6 -55°; C6-C7-C8-C9 -174°; C7-C8-C9-C10 72° | 4.49 |